# Calculated enthalpies of isomers of C9H14F3NO (gas phase, 298.15 K, ±1 kJ/mol)

{"isomer": "CO[C@@]12C[C@@H](F)NC[C@H](C(F)F)[C@H]1C2", "delta_h_relative_to_the_lowest_isomer_listed_kj_per_mol": 40.9}
{"isomer": "CO[C@@]12C[C@@H](F)NC[C@@H](C(F)F)[C@@H]1C2", "delta_h_relative_to_the_lowest_isomer_listed_kj_per_mol": 6.5}
{"isomer": "CO[C@@]12C[C@H](F)NC[C@H](C(F)F)[C@@H]1C2", "delta_h_relative_to_the_lowest_isomer_listed_kj_per_mol": 3.8}
{"isomer": "CO[C@@]12C[C@H](F)NC[C@@H](C(F)F)[C@@H]1C2", "delta_h_relative_to_the_lowest_isomer_listed_kj_per_mol": 0.0}